**Geometry (computed, isolated molecules, Å, at the energy minimum)**

24
C10H9ClF2N2
N -0.0677 2.2977 1.8987
H -0.1297 -3.1176 -0.3112
C -0.8347 1.3629 1.3080
N 1.1174 2.1361 1.3063
C 1.1811 1.1569 0.3779
C 2.4246 0.9042 -0.3771
C -0.0315 -1.2439 -1.4326
H -3.8492 -0.1011 0.9810
H 1.8746 2.7407 1.5761
H 2.5919 -0.1540 -0.5347
C -2.0841 -0.6210 -0.1514
H -0.7331 -1.5878 -2.1924
H -2.7377 1.6820 2.3021
C -0.1065 0.6111 0.3391
C -2.2024 1.1070 1.5611
C -2.8031 0.1226 0.8275
F 1.2028 -3.2097 -1.7871
C 0.5874 -2.4770 -0.8224
C -0.7535 -0.4081 -0.4127
H -2.6149 -1.3766 -0.7170
H 0.7543 -0.6834 -1.9402
H 3.2853 1.3302 0.1308
Cl 2.3787 1.6647 -2.0118
F 1.5501 -2.1360 0.0821

Structure: FC(F)Cc1cccc2n[nH]c(CCl)c12

16
C6H6F2N2
N 1.1040 0.6307 -0.8472
F -0.0671 -3.5152 -0.7097
C -0.4204 -1.2097 -0.9544
H -1.7686 0.3550 0.8828
H -1.4955 -1.3788 -0.9113
H -0.9481 2.5918 1.7222
H 1.2345 3.4215 0.7989
C 0.2524 -2.3106 -0.1734
H 1.3367 -2.2201 -0.1445
F -0.2053 -2.3133 1.1098
C -0.3971 2.0136 0.9955
H -0.0857 -1.2805 -1.9870
N 1.5439 1.8054 -0.3999
C 0.8153 2.4756 0.4869
C -0.0527 0.1370 -0.4045
C -0.8462 0.7977 0.5358

Structure: FC(F)Cc1cccnn1

24
C6H7F2N7OS
H -0.8751 -2.1272 0.7555
H 3.2783 -1.1632 5.0407
C -1.7873 0.3438 -2.8920
N 0.6606 -1.2624 2.6966
F -2.1834 3.1485 -1.5415
N 1.0096 -1.7801 1.5194
C -1.0814 2.8187 -0.8230
H -2.1362 1.0571 -3.6172
H 0.7170 1.7060 -1.0999
C 1.8080 -1.3363 3.3516
H 0.0433 2.4126 -2.5797
C 0.1190 -1.8637 0.4071
N -0.8593 0.6543 -1.9266
S 1.9918 -0.8013 4.9960
C -0.2005 1.9072 -1.6473
N 2.2780 -2.1415 1.4414
O 0.1015 -0.5734 -0.1985
N -1.4845 -1.4559 -1.7161
H 0.5041 -2.6051 -0.2867
C -0.7350 -0.5099 -1.2401
H -1.4070 2.3807 0.1195
F -0.4001 3.9588 -0.5675
N 2.8082 -1.8733 2.6021
N -2.1696 -0.8943 -2.7938

Structure: FC(F)Cn1cnnc1OCn1nnc(S)n1

15
C4H6ClF2NO
O -0.6181 1.2035 1.6039
Cl 0.5399 1.7316 -2.2097
H -0.5223 -0.8243 2.2401
H 1.3381 1.7832 0.0072
C 1.2319 0.9740 -0.7047
H -1.5483 0.7709 -0.2372
F 0.1832 -2.2872 0.0533
C -0.7985 0.4060 0.4553
C -1.1774 -0.1092 1.7642
H 2.1993 0.5795 -0.9934
C 0.3690 -1.2716 -0.8219
H 1.2823 -1.4434 -1.3864
N 0.4300 -0.0449 -0.1334
F -0.6873 -1.3409 -1.6798
H -2.2217 -0.1273 2.0424

Structure: FC(F)N(CCl)[C@H]1CO1

43
C15H19F3N4O2
O -1.2938 0.6965 2.6179
C -0.6815 1.7881 0.6430
H 1.7076 -1.1452 -5.8047
C 2.6137 0.0489 -4.2353
C -0.1844 -1.8247 0.5494
H 2.2822 -0.6479 2.0009
C -3.2577 0.2055 1.2024
H -4.1543 -0.3793 1.3889
C 0.3700 -0.4249 0.9601
C 1.6686 1.4390 1.8225
C 2.0942 -0.6778 -2.1809
N 2.7488 0.2180 -2.9289
C 0.4743 2.3764 1.4967
H 0.8989 -0.2412 3.0143
N -1.5178 -1.5779 0.0274
H 0.4264 -2.3190 -0.2002
H -1.5647 2.4153 0.7684
H 0.8729 3.2616 0.9998
N 1.2346 -1.8624 -3.9451
C -0.9082 0.4123 1.2492
H -3.1758 0.4447 3.4002
H 2.3950 1.5167 1.0152
H 2.9462 0.1411 -0.4119
H 0.0399 2.7082 2.4368
F -2.9913 -1.8207 -1.6562
H 2.1648 1.8234 2.7143
H 3.1230 0.7459 -4.8874
F -0.2788 -2.6689 1.6409
C 1.8419 -0.9922 -4.7440
H -0.4418 1.7481 -0.4122
H 2.2952 -1.5015 -0.2323
H -3.4464 0.9245 0.4086
C 1.3599 -0.0668 2.0437
F -1.6472 -0.1424 -1.7783
N 1.3684 -1.7016 -2.6336
C -2.7361 0.8966 2.5145
C 2.1268 -0.5238 -0.6882
H -2.9497 1.9651 2.5157
H -1.9558 -1.1984 1.9014
O 0.8765 0.0271 -0.3176
H -1.0116 -2.0371 -1.9155
C -1.7220 -1.4436 -1.3472
C -2.0112 -0.6056 0.9872

Structure: FC(F)N1[C@H](F)[C@]2(OCc3nccnn3)CCCC[C@]23OCC[C@@H]13

36
C14H17F2NOS
H 0.8257 -0.6451 -2.5906
F -2.1981 -0.7238 3.7435
C 1.4994 3.6138 1.4509
H -2.0732 -0.1218 1.0717
H -0.7110 -0.7305 -3.4343
S 1.5197 -0.2001 0.1079
N -0.6310 -1.2082 2.2236
C -1.7337 -1.7162 2.9585
H -0.7547 0.9068 -1.5264
C -0.2128 -0.9640 -2.4924
C -0.4591 -2.0875 0.1299
H 1.4935 4.2862 -1.8705
H 0.1452 -3.9606 -0.7205
H 0.3101 -2.9818 -3.0485
H 1.5160 1.6358 2.3043
C 0.3010 -2.8951 -0.8876
F -2.7904 -2.1046 2.1753
C 1.4959 2.2239 1.3967
H -1.2836 -2.8282 -2.3374
C -0.9957 -0.1457 1.2476
H -1.9449 -0.3727 -1.3360
H 1.3704 -2.6952 -0.8159
O -0.1053 -2.3407 1.4798
C -0.2501 -2.4791 -2.2602
H 1.4955 5.4378 0.3194
C 1.4862 2.3216 -1.0134
H 1.5137 4.1129 2.4096
H 1.5050 1.8132 -1.9678
H -1.5320 -2.2863 -0.0011
C -0.8701 -0.1646 -1.3613
C -0.2811 -0.5821 -0.0219
H -1.4342 -2.5727 3.5526
H -0.6705 0.8164 1.6306
C 1.4865 3.7108 -0.9554
C 1.4776 1.5694 0.1633
C 1.4902 4.3580 0.2762

Structure: FC(F)N1C[C@]2(Sc3ccccc3)CCCC[C@H]2O1